# Conformers, computed (gas phase, atoms numbered as in the SMILES, hydrogens last, ±0.1 kcal/mol)

## O=C(OC1(/C=N/O)CC1)c1ccccc1

conformer	shape	energy above the lowest (kcal/mol)
1	O1-C2-O3-C4 2°; C2-O3-C4-C5 -73°; O3-C4-C5-N6 -144°; C5-N6-O7-H17 -179°; O1-C2-C10-C11 -180°	0.00
2	O1-C2-O3-C4 -2°; C2-O3-C4-C5 70°; O3-C4-C5-N6 -169°; C5-N6-O7-H17 -177°; O1-C2-C10-C11 -179°	0.26

## O=C(OC1(CCO)CCCCCCC1)c1cnccn1

conformer	shape	energy above the lowest (kcal/mol)
1	O1-C2-O3-C4 -16°; C2-O3-C4-C5 -61°; O3-C4-C5-C6 -59°; C4-C5-C6-O7 69°; C5-C6-O7-H25 -69°	0.00
2	O1-C2-O3-C4 1°; C2-O3-C4-C5 -57°; O3-C4-C5-C6 -49°; C4-C5-C6-O7 177°; C5-C6-O7-H25 62°	1.33
3	O1-C2-O3-C4 3°; C2-O3-C4-C5 -55°; O3-C4-C5-C6 -44°; C4-C5-C6-O7 -71°; C5-C6-O7-H25 -68°	2.11
4	O1-C2-O3-C4 0°; C2-O3-C4-C5 -61°; O3-C4-C5-C6 -54°; C4-C5-C6-O7 174°; C5-C6-O7-H25 62°	2.62
5	O1-C2-O3-C4 7°; C2-O3-C4-C5 168°; O3-C4-C5-C6 -64°; C4-C5-C6-O7 -79°; C5-C6-O7-H25 -66°	3.07

## O=C(O[C@]1(CCO)CSc2nonc2[C@@H]1CCO)c1ccccn1

conformer	shape	energy above the lowest (kcal/mol)
1	O1-C2-O3-C4 0°; C2-O3-C4-C5 -65°; O3-C4-C5-C6 -50°; C4-C5-C6-O7 -67°; C5-C6-O7-H29 -57°	0.00
2	O1-C2-O3-C4 1°; C2-O3-C4-C5 78°; O3-C4-C5-C6 -72°; C4-C5-C6-O7 -169°; C5-C6-O7-H29 -68°; hydrogen bond O18-H···N24 1.96 Å	0.14
3	O1-C2-O3-C4 3°; C2-O3-C4-C5 -58°; O3-C4-C5-C6 -46°; C4-C5-C6-O7 73°; C5-C6-O7-H29 50°	0.18
4	O1-C2-O3-C4 7°; C2-O3-C4-C5 141°; O3-C4-C5-C6 39°; C4-C5-C6-O7 -84°; C5-C6-O7-H29 76°; hydrogen bond O7-H···N24 2.01 Å	1.27
5	O1-C2-O3-C4 -11°; C2-O3-C4-C5 -57°; O3-C4-C5-C6 -64°; C4-C5-C6-O7 61°; C5-C6-O7-H29 163°	4.32

## O=C(O[C@]1(Cl)C[C@@H]1OC(F)(F)F)C1CCCC1

conformer	shape	energy above the lowest (kcal/mol)
1	O1-C2-O3-C4 5°; C2-O3-C4-Cl5 79°; C6-C7-O8-C9 -163°; C7-O8-C9-F10 -65°; O1-C2-C13-C14 19°	0.00
2	O1-C2-O3-C4 -1°; C2-O3-C4-Cl5 83°; C6-C7-O8-C9 -164°; C7-O8-C9-F10 -65°; O1-C2-C13-C14 -134°	0.01
3	O1-C2-O3-C4 -1°; C2-O3-C4-Cl5 84°; C6-C7-O8-C9 -163°; C7-O8-C9-F10 175°; O1-C2-C13-C14 -11°	0.08
4	O1-C2-O3-C4 -2°; C2-O3-C4-Cl5 -74°; C6-C7-O8-C9 83°; C7-O8-C9-F10 55°; O1-C2-C13-C14 104°	0.09
5	O1-C2-O3-C4 -2°; C2-O3-C4-Cl5 83°; C6-C7-O8-C9 -164°; C7-O8-C9-F10 57°; O1-C2-C13-C14 100°	0.16